Isomers (computed, isolated molecules, 298.15 K):

**C9H16S (±0.8 kJ/mol)**

isomer	enthalpy above the lowest of these (kJ/mol)
C=C(/C=C\SC)C(C)(C)C	0.3
C=C(/C=C/SC)C(C)(C)C	0.0

**C10H16O4 (±1 kJ/mol)**

isomer	enthalpy above the lowest of these (kJ/mol)
C=C[C@@H](CCO)OC/C=C\CC(=O)O	5.8
C=C[C@@H](CCO)OC/C=C/CC(=O)O	0.0

**C15H18O (±1.1 kJ/mol)**

isomer	enthalpy above the lowest of these (kJ/mol)
COC/C=C/C=C\C=C/Cc1ccccc1	11.5
COC/C=C/C=C\C=C\Cc1ccccc1	5.9
COC/C=C/C=C/C=C\Cc1ccccc1	4.3
COC/C=C/C=C/C=C/Cc1ccccc1	0.0

**C12H24OSi (±3 kJ/mol)**

isomer	enthalpy above the lowest of these (kJ/mol)
C[Si](C)(C)C1(OC2CC2)CCCCC1	167.0
CC(=O)C[Si](C)(C)C1CCCCCC1	39.7
CC(C)(C)[C@@H]1CC[C@@H]([Si](C)(C)C)C1=O	0.0

**C8H15NO (±0.8 kJ/mol)**

isomer	enthalpy above the lowest of these (kJ/mol)
NC[C@@H]1CO[C@@H](C2CC2)C1	1.7
NC[C@@H]1CO[C@H](C2CC2)C1	0.0

**C11H11NO3 (±1 kJ/mol)**

isomer	enthalpy above the lowest of these (kJ/mol)
N#C[C@@](O)(C[C@H]1CO1)Oc1ccccc1	3.9
N#C[C@@](O)(C[C@@H]1CO1)Oc1ccccc1	0.0

**C7H7FO2 (±1.9 kJ/mol)**

isomer	enthalpy above the lowest of these (kJ/mol)
C#CC[C@@H](O)/C=C/C(=O)F	58.3
C#CCC(=O)CCC(=O)F	0.0

**C5H10ClNO (±0.8 kJ/mol)**

isomer	enthalpy above the lowest of these (kJ/mol)
C/N=C(\CCl)COC	0.4
C/N=C(/CCl)COC	0.0